## Geometry (computed, isolated molecules, Å, at the energy minimum)

### C=CC/C=C/C=N\CF, C7H10FN

19
C=CC/C=C/C=N\CF
C 0.6472 -0.3686 1.2380
N 2.3708 0.5652 -1.8316
H -0.7420 -1.6444 2.2140
H 1.6553 0.2680 -3.7137
C -0.6147 -0.5753 2.0226
C 2.0294 0.2027 -0.6586
H -1.8685 1.0433 1.2074
H 2.8607 -0.0571 -0.0033
C 1.5068 0.9516 -2.8789
H 1.7672 1.9652 -3.1804
H -0.1763 0.3047 -0.5836
H -0.4821 -0.1100 3.0043
F 0.1362 0.9584 -2.6088
C 0.7151 0.0662 -0.0271
C -2.8855 -0.7692 0.9961
H -3.7562 -0.3246 0.5371
H 1.5727 -0.6060 1.7549
C -1.8457 -0.0283 1.3725
H -2.8901 -1.8419 1.1389

Rotational constants (GHz): 2.833, 0.781, 0.629

### C=CC/C=C\C=N/CF, C7H10FN

19
C=CC/C=C\C=N/CF
H -1.8601 -1.5730 0.5876
H -1.6280 -0.1189 -2.1138
F 2.6092 2.0519 1.6718
C -1.1700 -0.4455 -1.1786
C 0.5448 0.9186 0.1480
C -3.4806 -1.2955 -0.7078
H 4.2711 1.1865 0.9722
C -0.6525 0.7557 -0.4400
H 3.5557 0.4634 2.4353
H -3.8492 -0.8887 -1.6406
C 1.5904 -0.1060 0.1278
N 2.7480 -0.1252 0.6650
H -1.3653 1.5674 -0.3461
C -2.2030 -1.1642 -0.3565
H -4.1880 -1.8127 -0.0764
C 3.3424 0.8831 1.4532
H 0.7475 1.8410 0.6651
H 1.3512 -1.0073 -0.4294
H -0.3638 -1.1307 -1.4366

Rotational constants (GHz): 5.003, 0.574, 0.548

### C=CC/C=C\C=N\CF, C7H10FN

19
C=CC/C=C\C=N\CF
C -1.3593 0.6922 -1.0972
C 2.1473 -2.6763 0.9047
H 3.0543 -2.3698 1.4239
C 0.3981 -1.1685 0.6081
H -0.0981 2.6015 0.4864
H 0.1761 3.8276 -0.8694
H 1.9549 -3.7331 1.0829
H -2.2646 0.9860 0.8781
C -0.7193 -0.3834 1.1131
H -0.9120 -0.4860 2.1731
H 0.6633 -1.0933 -0.4439
H -0.8845 2.3542 -2.4622
F 2.3852 -2.5270 -0.4576
H -0.7509 -0.0695 -1.5868
N 1.0540 -1.9199 1.4046
H -2.3516 0.6120 -1.5492
C -0.7989 2.0510 -1.4251
C -0.2114 2.8699 -0.5549
C -1.4825 0.4323 0.3714

Rotational constants (GHz): 2.994, 0.690, 0.632

### C=CC/C=C/C=N/OC(F)(F)F, C7H8F3NO

20
C=CC/C=C/C=N/OC(F)(F)F
C -0.1809 -0.6685 -2.3378
H -0.0061 -1.7231 -2.1171
F -0.5122 1.0561 5.6440
F -1.1861 -0.8587 4.9251
H -0.5901 1.1369 -1.1376
H 0.0106 -1.5108 0.2912
C 0.9622 -0.1106 -3.1374
H -0.6267 1.3829 1.3005
N -0.2499 -0.2450 2.5047
H -0.1442 0.5839 -4.7896
O -0.4542 0.7206 3.5256
C -0.3898 0.3247 1.3685
C -0.3590 0.0795 -1.0528
H -1.0952 -0.6002 -2.9313
C 0.8263 0.4828 -4.3215
C -0.2253 -0.4618 0.1643
H 1.9458 -0.1943 -2.6890
C -0.3089 0.1175 4.7360
H 1.6792 0.8772 -4.8538
F 0.9045 -0.3892 4.9080

Rotational constants (GHz): 3.754, 0.238, 0.237